Conformers of O=C[C@H]1C=CCC[C@H]1C1CCC1 (computed, isolated molecules, atoms numbered as in the SMILES, hydrogens last, machine-learned potential, ±0.1 kcal/mol)

conformer: shape | ΔE (kcal/mol)
1: O1-C2-C3-C4 112°; C7-C8-C9-C10 -174° | 0.00
2: O1-C2-C3-C4 -1°; C7-C8-C9-C10 -57° | 0.33
3: O1-C2-C3-C4 145°; C7-C8-C9-C10 -56° | 1.38
4: O1-C2-C3-C4 -21°; C7-C8-C9-C10 -75° | 2.40